## Calculated reaction enthalpies from bond strengths (gas phase, 298.15 K, bond dissociation enthalpies in kcal/mol, ±0.4 kcal/mol)

CCC=C(C)O + Br (hydrogen bromide) → CC(O)=CC(C)Br + [H][H] (hydrogen)
Broken: C-H in CCC=C(C)O 85.4, Br-H in Br (hydrogen bromide) 87.2
Formed: C-Br in CC(O)=CC(C)Br 59.6, H-H in [H][H] (hydrogen) 104.1
ΔH = 172.6 - 163.7 = 8.9 kcal/mol